# Electron affinities of radicals, calculated (gas phase, 298.15 K, ±2 kJ/mol)

radical: anion, electron affinity (kJ/mol)
[O]Cc1ccc(C2CC2)cc1: [O-]Cc1ccc(C2CC2)cc1, 204.8
C#CCC(=CCC[O])C1CC1: C#CCC(=CCC[O-])C1CC1, 211.0
[CH2]C(=O)Nc1cc(C(N)=O)on1: [CH2-]C(=O)Nc1cc(C(N)=O)on1, 220.1
CC#CCN=C(C[S])OC: CC#CCN=C(C[S-])OC, 233.2
[CH2]S(=O)(=O)c1ccc2cccc(C(C)C)c2c1: [CH2-]S(=O)(=O)c1ccc2cccc(C(C)C)c2c1, 236.4
CN(C)COC(=O)[N]CC(C)(C)C: CN(C)COC(=O)[N-]CC(C)(C)C, 268.2
[CH2]C(=O)Oc1oc(Cl)cc1C(=O)O: [CH2-]C(=O)Oc1oc(Cl)cc1C(=O)O, 312.9
CC(=O)[N]c1cc(C(N)=O)on1: CC(=O)[N-]c1cc(C(N)=O)on1, 324.1
[C]#CCC(=CCCO)C1CC1: [C-]#CCC(=CCCO)C1CC1, 326.9
CC(=O)Nc1cc(C([NH])=O)on1: CC(=O)Nc1cc(C([NH-])=O)on1, 339.8
CC(=O)Oc1oc(Cl)cc1C([O])=O: CC(=O)Oc1oc(Cl)cc1C(=O)[O-], 386.3